Computed isomers of C5H9NO3S (isolated molecules, 298.15 K, ±0.8 kJ/mol)

isomer: enthalpy above the lowest of these (kJ/mol)
COCCC(=O)O/N=C\S: 0
COCCC(=O)O/N=C/S: 11